## Geometry and vibrations, calculated (isolated molecules, Å, at the energy minimum)

### COc1ccc(CSSCCl)cc1, C9H11ClOS2

24
COc1ccc(CSSCCl)cc1 C9H11ClOS2
C 1.2516 1.0893 2.2819
H -1.6076 2.7551 -1.7957
H 0.4892 0.7053 1.6131
C -1.6349 -0.7888 0.0433
C -2.3011 2.0014 -2.1724
H 1.9194 -0.1861 -1.3153
H 1.6044 -3.2440 0.5957
H 1.4526 2.1372 2.0721
C -0.5882 -1.5853 0.4630
H -0.7700 -2.3636 1.1929
Cl 0.6189 0.9778 3.9410
H -2.6387 -0.9376 0.4140
C 0.9214 -0.3650 -0.9377
S 2.8161 0.2341 2.0341
H 0.0766 1.2375 -2.0841
C -0.1249 0.4519 -1.3728
H -3.2749 2.4521 -2.3295
O -2.4975 0.9687 -1.2260
C -1.4069 0.2391 -0.8784
C 1.8551 -2.1855 0.5069
S 2.3215 -1.7228 2.2173
H 2.7347 -2.0895 -0.1256
C 0.7105 -1.3844 -0.0207
H -1.9273 1.6030 -3.1169

Frequencies (harmonic, cm-1): 28, 36, 48, 72, 93, 128, 158, 196, 235, 252, 283, 322, 347, 377, 423, 446, 520, 528, 555, 644, 674, 677, 745, 752, 758, 825, 844, 850, 861, 892, 947, 977, 1031, 1081, 1121, 1159, 1169, 1183, 1195, 1214, 1230, 1252, 1263, 1291, 1338, 1356, 1440, 1454, 1468, 1480, 1507, 1517, 1554, 1628, 1663, 3023, 3054, 3088, 3092, 3121, 3160, 3172, 3179, 3183, 3209, 3221
Zero-point energy: 115.2 kcal/mol
Entropy at 298.15 K (vibrations below 60 cm^-1 counted as 60): 499.2 J/(mol K)
Rotational constants (GHz): 0.802, 0.343, 0.289

### CN(C)c1cnccc1CCNC(=O)c1nnsn1, C11H14N6OS

33
CN(C)c1cnccc1CCNC(=O)c1nnsn1 C11H14N6OS
C -1.6346 0.0081 -1.7077
H -2.6165 1.5446 1.0338
H 1.8243 1.8017 -0.7752
C 0.1070 1.1757 1.3117
C 0.4709 0.5043 3.6005
H 1.5605 -1.6482 -1.8342
H 0.3145 0.6527 4.6609
N -1.7123 -2.4053 -1.0875
O -1.3940 0.8786 -2.5191
C -0.0929 1.3714 2.6742
C 1.4292 -0.7250 1.9463
N 1.1667 -0.1718 -0.4393
N -2.0875 0.2211 -0.4532
C -0.6245 2.0522 0.3308
H 0.9231 -2.2474 -0.2913
C 0.9188 0.0921 0.9318
H 3.1109 0.5924 -0.8034
H -2.1153 -0.5731 0.1648
H 2.6207 -1.7390 -0.4244
H 1.9614 0.7107 -2.1577
H -0.6712 3.0709 0.7194
C 1.5946 -1.5246 -0.7515
N 1.2152 -0.5435 3.2514
C -2.0569 1.5595 0.1003
N -1.0320 -1.8629 -3.2083
H -0.1351 2.0861 -0.6371
H -2.5584 2.2289 -0.5963
H 2.0384 -1.5814 1.6925
C 2.0656 0.7873 -1.0764
N -1.4729 -3.5950 -1.5357
H -0.7072 2.1955 3.0147
S -0.9500 -3.4687 -3.1009
C -1.4605 -1.4480 -2.0339

Frequencies (harmonic, cm-1): 24, 42, 50, 66, 92, 107, 125, 137, 170, 190, 203, 257, 270, 307, 316, 335, 348, 360, 387, 448, 476, 487, 515, 539, 552, 560, 583, 619, 633, 662, 737, 768, 792, 805, 814, 840, 853, 875, 891, 934, 964, 982, 984, 990, 1050, 1078, 1089, 1105, 1123, 1167, 1181, 1190, 1209, 1219, 1233, 1241, 1248, 1278, 1287, 1330, 1339, 1359, 1376, 1397, 1442, 1448, 1473, 1481, 1484, 1491, 1494, 1506, 1514, 1530, 1536, 1574, 1604, 1635, 1767, 2970, 2977, 3060, 3070, 3072, 3090, 3124, 3124, 3149, 3160, 3167, 3184, 3192, 3616
Zero-point energy: 162.3 kcal/mol
Entropy at 298.15 K (vibrations below 60 cm^-1 counted as 60): 558.3 J/(mol K)
Rotational constants (GHz): 0.595, 0.255, 0.227

### O=C(O)CC(F)(F)F, C3H3F3O2

11
O=C(O)CC(F)(F)F C3H3F3O2
C -0.7496 -0.4668 -0.7136
F 1.6770 1.0181 1.6194
H -0.0984 1.4861 -0.1728
O -1.0879 -0.0962 -1.9638
H 1.1650 0.4575 -0.8260
F 1.2895 -1.0757 1.3058
F -0.2540 0.2008 2.1059
O -1.2276 -1.4071 -0.1471
H -1.7557 -0.7255 -2.2651
C 0.7451 0.1368 1.2278
C 0.2965 0.4721 -0.1704

Frequencies (harmonic, cm-1): 38, 99, 156, 328, 348, 362, 508, 535, 558, 621, 658, 712, 871, 922, 947, 1127, 1157, 1211, 1290, 1320, 1354, 1446, 1461, 1842, 3093, 3146, 3771
Zero-point energy: 42.7 kcal/mol
Entropy at 298.15 K (vibrations below 60 cm^-1 counted as 60): 361.1 J/(mol K)
Rotational constants (GHz): 3.993, 1.353, 1.237